Computed reaction energies (gas phase, 298.15 K, ±0.7 kcal/mol):

reaction: type, heat of reaction (kcal/mol), Gibbs energy of reaction (kcal/mol)
CN(C)CN(C)CC(Br)C(=O)O -> CN(C)CN(C)C=CC(=O)O + Br: reverse of the addition of hydrogen bromide to the C=C bond, 2.2, -9.0
C=CN(C)CN(C)C + O=C=O -> CN(C)CN(C)C=CC(=O)O: reverse of the loss of carbon dioxide, -1.2, 9.3
CN(C)CN(C)C1CC=CCC1C(=O)O -> CN(C)CN(C)C=CC(=O)O + C=CC=C: reverse of the Diels-Alder reaction with 1,3-butadiene, 27.6, 11.0
CN(C)CN(C)C(Br)C(Br)C(=O)O -> CN(C)CN(C)C=CC(=O)O + BrBr: reverse of the addition of bromine to the C=C bond, 17.9, 4.5